Computed bond dissociation enthalpy by substituent (isolated molecules, 298.15 K, from a machine-learned potential, ±0.5 kcal/mol)

substituent: molecule, product, bond dissociation enthalpy (kcal/mol)
ethyl: CCC(Cc1cccs1)(OC)OC, [CH2]OC(CC)(Cc1cccs1)OC + [H], 96.5
amino: COC(N)(Cc1cccs1)OC, [CH2]OC(N)(Cc1cccs1)OC + [H], 96.9
cyanomethyl: COC(CC#N)(Cc1cccs1)OC, [CH2]OC(CC#N)(Cc1cccs1)OC + [H], 97.0
H: COC(Cc1cccs1)OC, [CH2]OC(Cc1cccs1)OC + [H], 97.2
methylsulfonyl: COC(Cc1cccs1)(OC)S(C)(=O)=O, [CH2]OC(Cc1cccs1)(OC)S(C)(=O)=O + [H], 98.1
hydroxy: COC(O)(Cc1cccs1)OC, [CH2]OC(O)(Cc1cccs1)OC + [H], 98.2

4-chlorophenyl: COC(C#N)(Cc1ccc(Cl)cc1)OC, [CH2]OC(C#N)(Cc1ccc(Cl)cc1)OC + [H], 97.1
4-(trifluoromethyl)phenyl: COC(C#N)(Cc1ccc(C(F)(F)F)cc1)OC, [CH2]OC(C#N)(Cc1ccc(C(F)(F)F)cc1)OC + [H], 97.1
H: COC(C)(C#N)OC, [CH2]OC(C)(C#N)OC + [H], 97.3
vinyl: C=CCC(C#N)(OC)OC, [CH2]OC(C#N)(CC=C)OC + [H], 97.6
cyano: COC(C#N)(CC#N)OC, [CH2]OC(C#N)(CC#N)OC + [H], 98.2
trifluoromethyl: COC(C#N)(CC(F)(F)F)OC, [CH2]OC(C#N)(CC(F)(F)F)OC + [H], 98.6